Conformers of CC#CCCC=O (computed, gas phase, atoms numbered as in the SMILES, hydrogens last, from a machine-learned potential, ±0.4 kJ/mol)

conformer: shape | energy above the lowest (kJ/mol)
- 1: C3-C4-C5-C6 180°; C4-C5-C6-O7 0° | 0.0
- 2: C3-C4-C5-C6 73°; C4-C5-C6-O7 11° | 3.6
- 3: C3-C4-C5-C6 -63°; C4-C5-C6-O7 -127° | 5.1
- 4: C3-C4-C5-C6 176°; C4-C5-C6-O7 122° | 6.4